Computed conformers (isolated molecules, atoms numbered as in the SMILES, hydrogens last, from a machine-learned potential, ±0.1 kcal/mol)

C=C[C@@H](C[C@@H](C=C)C(C)C)c1ccc(C)cc1:

conformer: shape | relative energy (kcal/mol)
1: C1-C2-C3-C4 -3°; C2-C3-C4-C5 -175°; C3-C4-C5-C6 66°; C4-C5-C6-C7 -118°; C4-C5-C8-C9 -173° | 0.00
2: C1-C2-C3-C4 -3°; C2-C3-C4-C5 -176°; C3-C4-C5-C6 68°; C4-C5-C6-C7 -123°; C4-C5-C8-C9 71° | 0.25
3: C1-C2-C3-C4 123°; C2-C3-C4-C5 -58°; C3-C4-C5-C6 179°; C4-C5-C6-C7 -117°; C4-C5-C8-C9 -59° | 1.12
4: C1-C2-C3-C4 120°; C2-C3-C4-C5 -62°; C3-C4-C5-C6 179°; C4-C5-C6-C7 -117°; C4-C5-C8-C9 179° | 1.17
5: C1-C2-C3-C4 114°; C2-C3-C4-C5 -178°; C3-C4-C5-C6 69°; C4-C5-C6-C7 17°; C4-C5-C8-C9 -62° | 1.23

C=C[C@H](C[C@@H](C=C)C(C)C)c1ccc(F)cc1:

1: C1-C2-C3-C4 -123°; C2-C3-C4-C5 61°; C3-C4-C5-C6 59°; C4-C5-C6-C7 -118°; C4-C5-C8-C9 55° | 0.00
2: C1-C2-C3-C4 -117°; C2-C3-C4-C5 66°; C3-C4-C5-C6 67°; C4-C5-C6-C7 -123°; C4-C5-C8-C9 -55° | 0.39
3: C1-C2-C3-C4 -114°; C2-C3-C4-C5 176°; C3-C4-C5-C6 84°; C4-C5-C6-C7 -131°; C4-C5-C8-C9 170° | 1.33
4: C1-C2-C3-C4 4°; C2-C3-C4-C5 177°; C3-C4-C5-C6 85°; C4-C5-C6-C7 -135°; C4-C5-C8-C9 -56° | 1.60
5: C1-C2-C3-C4 4°; C2-C3-C4-C5 173°; C3-C4-C5-C6 -48°; C4-C5-C6-C7 -99°; C4-C5-C8-C9 176° | 1.80

C=C[C@@H](C[C@@H](C=C)C(C)C)c1cccs1:

1: C1-C2-C3-C4 -3°; C2-C3-C4-C5 -175°; C3-C4-C5-C6 68°; C4-C5-C6-C7 -124°; C4-C5-C8-C9 -66° | 0.00
2: C1-C2-C3-C4 -4°; C2-C3-C4-C5 -173°; C3-C4-C5-C6 69°; C4-C5-C6-C7 -120°; C4-C5-C8-C9 -52° | 0.48
3: C1-C2-C3-C4 115°; C2-C3-C4-C5 -175°; C3-C4-C5-C6 72°; C4-C5-C6-C7 12°; C4-C5-C8-C9 -55° | 1.00
4: C1-C2-C3-C4 121°; C2-C3-C4-C5 -58°; C3-C4-C5-C6 177°; C4-C5-C6-C7 9°; C4-C5-C8-C9 176° | 1.40
5: C1-C2-C3-C4 -15°; C2-C3-C4-C5 -68°; C3-C4-C5-C6 180°; C4-C5-C6-C7 -118°; C4-C5-C8-C9 178° | 1.70